## Bond lengths and angles, computed (gas phase, atoms numbered as in the SMILES, hydrogens last)

### COCc1cc(F)c[nH]1

bond	length (Å)
C1-O2	1.414
O2-C3	1.416
C3-C4	1.491
C4:C5	1.377
C5:C6	1.412
C6-F7	1.336
C6:C8	1.368
C8:N9	1.375
N9:C4	1.364
C1-H10	1.094
C1-H11	1.093
C1-H12	1.086
C3-H13	1.090
C3-H14	1.095
C5-H15	1.075
C8-H16	1.073
N9-H17	1.003

angle	value (degrees)
C1-O2-C3	112.0
O2-C3-C4	112.3
C3-C4-C5	131.5
C3-C4-N9	120.4
C5-C4-N9	108.1
C4-C5-C6	105.8
C5-C6-F7	125.1
C5-C6-C8	109.8
F7-C6-C8	125.1
C6-C8-N9	105.8
C8-N9-C4	110.5

### O=C(O)/C=C\C(=O)OCCO

bond	length (Å)
O1=C2	1.208
C2-O3	1.342
C2-C4	1.476
C4=C5	1.334
C5-C6	1.494
C6=O7	1.204
C6-O8	1.331
O8-C9	1.445
C9-C10	1.512
C10-O11	1.410
O3-H12	0.966
C4-H13	1.079
C5-H14	1.082
C9-H15	1.089
C9-H16	1.086
C10-H17	1.090
C10-H18	1.091
O11-H19	0.962

angle	value (degrees)
O1-C2-O3	122.8
O1-C2-C4	126.0
O3-C2-C4	111.2
C2-C4-C5	122.8
C4-C5-C6	125.9
C5-C6-O7	122.1
C5-C6-O8	112.1
O7-C6-O8	125.7
C6-O8-C9	115.6
O8-C9-C10	111.0
C9-C10-O11	112.1

### CC(=O)CC(=O)c1cccc([N+](=O)[O-])c1

bond	length (Å)
C1-C2	1.501
C2=O3	1.210
C2-C4	1.526
C4-C5	1.520
C5=O6	1.213
C5-C7	1.493
C7:C8	1.395
C8:C9	1.392
C9:C10	1.387
C10:C11	1.389
C11-N12	1.471
N12=O13	1.222
N12-O14	1.220
C11:C15	1.380
C15:C7	1.395
C1-H16	1.085
C1-H17	1.090
C1-H18	1.091
C4-H19	1.086
C4-H20	1.088
C8-H21	1.081
C9-H22	1.080
C10-H23	1.078
C15-H24	1.079

angle	value (degrees)
C1-C2-O3	123.1
C1-C2-C4	116.0
O3-C2-C4	120.8
C2-C4-C5	109.8
C4-C5-O6	120.3
C4-C5-C7	118.7
O6-C5-C7	120.9
C5-C7-C8	122.4
C5-C7-C15	117.6
C8-C7-C15	120.0
C7-C8-C9	120.2
C8-C9-C10	120.3
C9-C10-C11	118.4
C10-C11-N12	118.6

### C=C([C@H]1C[C@H](C(=O)O)[C@@H]1Oc1cnno1)C(C)(C)C

bond	length (Å)
C1=C2	1.337
C2-C3	1.504
C3-C4	1.550
C4-C5	1.540
C5-C6	1.503
C6=O7	1.203
C6-O8	1.347
C5-C9	1.548
C9-O10	1.431
O10-C11	1.326
C11:C12	1.364
C12:N13	1.366
N13:N14	1.244
N14:O15	1.498
C2-C16	1.527
C16-C17	1.528
C16-C18	1.535
C16-C19	1.533
C9-C3	1.535
O15:C11	1.315
C1-H20	1.080
C1-H21	1.079
C3-H22	1.092
C4-H23	1.085
C4-H24	1.087
C5-H25	1.086
O8-H26	0.966
C9-H27	1.088
C12-H28	1.071
C17-H29	1.090
C17-H30	1.090
C17-H31	1.090
C18-H32	1.091
C18-H33	1.090
C18-H34	1.088
C19-H35	1.089
C19-H36	1.090
C19-H37	1.091

angle	value (degrees)
C1-C2-C3	119.1
C1-C2-C16	122.7
C3-C2-C16	118.2
C2-C3-C4	120.8
C2-C3-C9	121.5
C4-C3-C9	86.8
C3-C4-C5	89.3
C4-C5-C6	113.0
C4-C5-C9	86.7
C6-C5-C9	110.9
C5-C6-O7	126.0
C5-C6-O8	111.0
O7-C6-O8	123.0
C5-C9-O10	117.6

### C=C([C@H]1C[C@@H](C(=O)O)[C@@H]1Oc1cnno1)C(C)(C)C

bond	length (Å)
C1=C2	1.337
C2-C3	1.505
C3-C4	1.547
C4-C5	1.553
C5-C6	1.496
C6=O7	1.206
C6-O8	1.343
C5-C9	1.535
C9-O10	1.425
O10-C11	1.325
C11:C12	1.364
C12:N13	1.372
N13:N14	1.248
N14:O15	1.467
C2-C16	1.526
C16-C17	1.527
C16-C18	1.533
C16-C19	1.536
C9-C3	1.536
O15:C11	1.318
C1-H20	1.079
C1-H21	1.080
C3-H22	1.093
C4-H23	1.085
C4-H24	1.088
C5-H25	1.087
O8-H26	0.966
C9-H27	1.091
C12-H28	1.073
C17-H29	1.090
C17-H30	1.090
C17-H31	1.090
C18-H32	1.090
C18-H33	1.091
C18-H34	1.089
C19-H35	1.091
C19-H36	1.090
C19-H37	1.088

angle	value (degrees)
C1-C2-C3	118.9
C1-C2-C16	122.8
C3-C2-C16	118.3
C2-C3-C4	120.3
C2-C3-C9	122.1
C4-C3-C9	86.8
C3-C4-C5	88.5
C4-C5-C6	115.8
C4-C5-C9	86.6
C6-C5-C9	117.8
C5-C6-O7	124.5
C5-C6-O8	112.5
O7-C6-O8	123.0
C5-C9-O10	117.0

### COc1n[nH]c2c1CCC[C@H](CN)C2

bond	length (Å)
C1-O2	1.422
O2-C3	1.346
C3:N4	1.324
N4:N5	1.356
N5:C6	1.350
C6:C7	1.378
C7-C8	1.493
C8-C9	1.529
C9-C10	1.532
C10-C11	1.535
C11-C12	1.524
C12-N13	1.464
C11-C14	1.533
C7:C3	1.412
C14-C6	1.488
C1-H15	1.085
C1-H16	1.089
C1-H17	1.089
N5-H18	1.002
C8-H19	1.095
C8-H20	1.090
C9-H21	1.092
C9-H22	1.092
C10-H23	1.093
C10-H24	1.094
C11-H25	1.096
C12-H26	1.091
C12-H27	1.097
N13-H28	1.012
N13-H29	1.011
C14-H30	1.093
C14-H31	1.090

angle	value (degrees)
C1-O2-C3	114.5
O2-C3-N4	123.0
O2-C3-C7	123.8
N4-C3-C7	113.3
C3-N4-N5	103.1
N4-N5-C6	113.3
N5-C6-C7	106.7
N5-C6-C14	123.3
C7-C6-C14	130.0
C6-C7-C8	127.5
C6-C7-C3	103.5
C8-C7-C3	128.9
C7-C8-C9	113.2
C8-C9-C10	115.2